Conformers, computed (isolated molecules, atoms numbered as in the SMILES, hydrogens last, ±0.004 eV)

CC(=O)C[C@H]1NC(=O)[C@H]1Cl

conformer,shape,ΔE (eV)
1,C1-C2-C4-C5 173°; C2-C4-C5-N6 66°,0.000
2,C1-C2-C4-C5 178°; C2-C4-C5-N6 66°,0.000
3,C1-C2-C4-C5 162°; C2-C4-C5-N6 -173°,0.049

CC(=O)C[C@H]1NC(=O)[C@@H]1Cl

conformer,shape,ΔE (eV)
1,C1-C2-C4-C5 177°; C2-C4-C5-N6 66°,0.000
2,C1-C2-C4-C5 -178°; C2-C4-C5-N6 -174°,0.111
3,C1-C2-C4-C5 105°; C2-C4-C5-N6 -49°,0.122